# Proton affinities (calculated, gas phase, 298.15 K, ±2 kJ/mol)

## CC(=O)OCN(C)C(=O)CCc1ccccc1

ion formed	atom	proton affinity (kJ/mol)
CC(=O)OCN(C)C(=[OH+])CCc1ccccc1	O	945.4

## CC(=O)OCN(C)C(=O)CCl

ion formed	atom	proton affinity (kJ/mol)
CC(=O)OCN(C)C(=[OH+])CCl	O	899.8
CC(=[OH+])OCN(C)C(=O)CCl	O	837.6

## CC(=O)OCN(C)C(=O)CF

ion formed	atom	proton affinity (kJ/mol)
CC(=O)OCN(C)C(=[OH+])CF	O	900.0

## CC(=O)OCN(C)C(=O)CN

ion formed	atom	proton affinity (kJ/mol)
CC(=O)OCN(C)C(=O)C[NH3+]	N	962.4
CC(=O)OCN(C)C(=[OH+])CN	O	930.2